Conformers, computed (gas phase, atoms numbered as in the SMILES, hydrogens last, ±0.4 kJ/mol)

**CC(C)c1ccc(CC(=O)O)s1**

conformer: shape, ΔE (kJ/mol)
- 1: C1-C2-C4-C5 -117°; C6-C7-C8-C9 -107°; C7-C8-C9-O10 -101°; C8-C9-O11-H24 -177°, 0.0
- 2: C1-C2-C4-C5 119°; C6-C7-C8-C9 -102°; C7-C8-C9-O10 3°; C8-C9-O11-H24 -179°, 0.1
- 3: C1-C2-C4-C5 111°; C6-C7-C8-C9 103°; C7-C8-C9-O10 97°; C8-C9-O11-H24 177°, 0.1
- 4: C1-C2-C4-C5 -54°; C6-C7-C8-C9 -108°; C7-C8-C9-O10 -2°; C8-C9-O11-H24 180°, 2.6

**CC(C)c1ccc(CCl)s1**

- 1: C1-C2-C4-C5 -110°; C6-C7-C8-Cl9 -102°, 0.0
- 2: C1-C2-C4-C5 55°; C6-C7-C8-Cl9 104°, 2.5

**CC(C)c1ccc(Cl)s1**

- 1: C1-C2-C4-C5 -118°, 0.0
- 2: C1-C2-C4-C5 62°, 3.0